## Bonds broken and formed, calculated (gas phase, 298.15 K, bond dissociation enthalpies in kcal/mol, machine-learned potential, ±0.6 kcal/mol)

CC(=O)NCOC(=O)C(O)C(C)(C)C + hydrogen, [H][H] -> isobutane, CC(C)C + CC(=O)NCOC(=O)CO: ΔH -5.1 kcal/mol
  broken: C-C in CC(=O)NCOC(=O)C(O)C(C)(C)C 72.1, H-H in hydrogen, [H][H] 104.1
  formed: C-H in isobutane, CC(C)C 96.8, C-H in CC(=O)NCOC(=O)CO 84.5